Calculated bond lengths and angles (gas phase, atoms numbered as in the SMILES, hydrogens last)

N#CCCO[P@](=O)(O)OP(=O)(O)O:

{"bond": "N1#C2", "length_angstrom": 1.153}
{"bond": "C2-C3", "length_angstrom": 1.460}
{"bond": "C3-C4", "length_angstrom": 1.522}
{"bond": "C4-O5", "length_angstrom": 1.426}
{"bond": "O5-P6", "length_angstrom": 1.587}
{"bond": "P6=O7", "length_angstrom": 1.446}
{"bond": "P6-O8", "length_angstrom": 1.547}
{"bond": "P6-O9", "length_angstrom": 1.617}
{"bond": "O9-P10", "length_angstrom": 1.597}
{"bond": "P10=O11", "length_angstrom": 1.461}
{"bond": "P10-O12", "length_angstrom": 1.563}
{"bond": "P10-O13", "length_angstrom": 1.552}

{"angle": "N1-C2-C3", "value_degrees": 175.3}
{"angle": "C2-C3-C4", "value_degrees": 109.2}
{"angle": "C3-C4-O5", "value_degrees": 107.0}
{"angle": "C4-O5-P6", "value_degrees": 118.9}
{"angle": "O5-P6-O7", "value_degrees": 114.2}
{"angle": "O5-P6-O8", "value_degrees": 103.2}
{"angle": "O5-P6-O9", "value_degrees": 102.8}
{"angle": "O7-P6-O8", "value_degrees": 118.5}
{"angle": "O7-P6-O9", "value_degrees": 111.3}
{"angle": "O8-P6-O9", "value_degrees": 105.4}
{"angle": "P6-O9-P10", "value_degrees": 128.5}
{"angle": "O9-P10-O11", "value_degrees": 111.0}
{"angle": "O9-P10-O12", "value_degrees": 105.7}
{"angle": "O9-P10-O13", "value_degrees": 104.4}

NC(=O)CO[P@](=O)(O)OP(=O)(O)O:

{"bond": "N1-C2", "length_angstrom": 1.344}
{"bond": "C2=O3", "length_angstrom": 1.221}
{"bond": "C2-C4", "length_angstrom": 1.519}
{"bond": "C4-O5", "length_angstrom": 1.410}
{"bond": "O5-P6", "length_angstrom": 1.594}
{"bond": "P6=O7", "length_angstrom": 1.447}
{"bond": "P6-O8", "length_angstrom": 1.549}
{"bond": "P6-O9", "length_angstrom": 1.605}
{"bond": "O9-P10", "length_angstrom": 1.603}
{"bond": "P10=O11", "length_angstrom": 1.467}
{"bond": "P10-O12", "length_angstrom": 1.537}
{"bond": "P10-O13", "length_angstrom": 1.566}

{"angle": "N1-C2-O3", "value_degrees": 122.0}
{"angle": "N1-C2-C4", "value_degrees": 114.3}
{"angle": "O3-C2-C4", "value_degrees": 123.7}
{"angle": "C2-C4-O5", "value_degrees": 111.7}
{"angle": "C4-O5-P6", "value_degrees": 119.5}
{"angle": "O5-P6-O7", "value_degrees": 113.9}
{"angle": "O5-P6-O8", "value_degrees": 103.6}
{"angle": "O5-P6-O9", "value_degrees": 102.5}
{"angle": "O7-P6-O8", "value_degrees": 117.9}
{"angle": "O7-P6-O9", "value_degrees": 112.5}
{"angle": "O8-P6-O9", "value_degrees": 104.8}
{"angle": "P6-O9-P10", "value_degrees": 124.6}
{"angle": "O9-P10-O11", "value_degrees": 110.2}
{"angle": "O9-P10-O12", "value_degrees": 105.2}

NCCO[P@](=O)(O)OP(=O)(O)O:

{"bond": "N1-C2", "length_angstrom": 1.471}
{"bond": "C2-C3", "length_angstrom": 1.508}
{"bond": "C3-O4", "length_angstrom": 1.431}
{"bond": "O4-P5", "length_angstrom": 1.584}
{"bond": "P5=O6", "length_angstrom": 1.447}
{"bond": "P5-O7", "length_angstrom": 1.550}
{"bond": "P5-O8", "length_angstrom": 1.614}
{"bond": "O8-P9", "length_angstrom": 1.603}
{"bond": "P9=O10", "length_angstrom": 1.467}
{"bond": "P9-O11", "length_angstrom": 1.534}
{"bond": "P9-O12", "length_angstrom": 1.570}

{"angle": "N1-C2-C3", "value_degrees": 111.3}
{"angle": "C2-C3-O4", "value_degrees": 110.0}
{"angle": "C3-O4-P5", "value_degrees": 120.4}
{"angle": "O4-P5-O6", "value_degrees": 115.0}
{"angle": "O4-P5-O7", "value_degrees": 103.6}
{"angle": "O4-P5-O8", "value_degrees": 102.7}
{"angle": "O6-P5-O7", "value_degrees": 117.9}
{"angle": "O6-P5-O8", "value_degrees": 111.4}
{"angle": "O7-P5-O8", "value_degrees": 104.6}
{"angle": "P5-O8-P9", "value_degrees": 124.6}
{"angle": "O8-P9-O10", "value_degrees": 110.5}
{"angle": "O8-P9-O11", "value_degrees": 105.1}
{"angle": "O8-P9-O12", "value_degrees": 104.0}
{"angle": "O10-P9-O11", "value_degrees": 118.7}